## Geometry, computed (isolated molecules, Å, at the energy minimum)

25
C9H12N2OS
C -2.57 -0.74 2.52
S 3.02 -0.20 -2.66
C 1.54 2.38 0.01
N -3.86 -0.58 1.90
H 3.15 2.29 -1.40
C 2.24 -1.79 -2.99
H 1.78 3.39 0.32
H -4.13 0.39 1.87
H -0.16 2.23 1.30
C 1.99 0.48 -1.41
H 2.84 -2.24 -3.78
O -1.51 -1.29 0.06
H 2.27 -2.43 -2.11
H -3.82 -0.92 0.95
H 1.22 -1.66 -3.34
C -1.01 -0.35 0.68
H -0.97 0.68 2.44
C 0.90 -0.18 -0.86
C 0.45 1.72 0.57
H -2.63 -0.43 3.55
N -1.49 0.01 1.90
C 0.14 0.43 0.14
H 0.61 -1.17 -1.17
H -2.32 -1.80 2.48
C 2.31 1.77 -0.97

Structure: CSc1cccc(C(=O)NCN)c1